Calculated conformers (isolated molecules, atoms numbered as in the SMILES, hydrogens last, ±0.1 kcal/mol):

CC(=O)NC[Si](C)(C)[C@@H]1C[C@@H]2C[C@@H](O)CC[C@@H]2Cc2cnoc21

conformer: shape, ΔE (kcal/mol)
1: C1-C2-N4-C5 178°; C2-N4-C5-Si6 -89°; N4-C5-Si6-C7 44°; C5-Si6-C9-C10 177°; C12-C13-O14-H43 177°; C10 on C11 axial; O14 on C13 equatorial; C18 on C17 equatorial, 0.00
2: C1-C2-N4-C5 -177°; C2-N4-C5-Si6 58°; N4-C5-Si6-C7 -101°; C5-Si6-C9-C10 -177°; C12-C13-O14-H43 -179°; C10 on C11 equatorial; O14 on C13 axial; C18 on C17 axial, 0.58
3: C1-C2-N4-C5 173°; C2-N4-C5-Si6 54°; N4-C5-Si6-C7 -102°; C5-Si6-C9-C10 -177°; C12-C13-O14-H43 -60°; C10 on C11 equatorial; O14 on C13 axial; C18 on C17 axial, 2.30
4: C1-C2-N4-C5 -174°; C2-N4-C5-Si6 -50°; N4-C5-Si6-C7 -145°; C5-Si6-C9-C10 -54°; C12-C13-O14-H43 65°; C10 on C11 axial; O14 on C13 equatorial; C18 on C17 equatorial, 2.54
5: C1-C2-N4-C5 178°; C2-N4-C5-Si6 -92°; N4-C5-Si6-C7 -70°; C5-Si6-C9-C10 -50°; C12-C13-O14-H43 -57°; C10 on C11 axial; O14 on C13 equatorial; C18 on C17 equatorial, 3.31

CC(=O)NC[Si](C)(C)[C@@H]1C[C@@H]2C[C@@H](O)CC[C@H]2Cc2cnoc21

1: C1-C2-N4-C5 178°; C2-N4-C5-Si6 -88°; N4-C5-Si6-C7 166°; C5-Si6-C9-C10 179°; C12-C13-O14-H43 -60°; C10 on C11 equatorial; O14 on C13 axial; C18 on C17 equatorial, 0.00
2: C1-C2-N4-C5 -177°; C2-N4-C5-Si6 -54°; N4-C5-Si6-C7 -23°; C5-Si6-C9-C10 -167°; C12-C13-O14-H43 -58°; C10 on C11 equatorial; O14 on C13 axial; C18 on C17 equatorial, 1.59
3: C1-C2-N4-C5 -176°; C2-N4-C5-Si6 -32°; N4-C5-Si6-C7 -42°; C5-Si6-C9-C10 -164°; C12-C13-O14-H43 178°; C10 on C11 equatorial; O14 on C13 axial; C18 on C17 equatorial, 1.88
4: C1-C2-N4-C5 179°; C2-N4-C5-Si6 -116°; N4-C5-Si6-C7 -42°; C5-Si6-C9-C10 -50°; C12-C13-O14-H43 -57°; C10 on C11 equatorial; O14 on C13 axial; C18 on C17 equatorial, 2.64
5: C1-C2-N4-C5 175°; C2-N4-C5-Si6 55°; N4-C5-Si6-C7 21°; C5-Si6-C9-C10 -57°; C12-C13-O14-H43 178°; C10 on C11 equatorial; O14 on C13 axial; C18 on C17 equatorial, 3.44

CC(=O)NC[Si](C)(C)[C@@H]1C[C@@H]2C[C@H](O)CC[C@H]2Cc2cnoc21

1: C1-C2-N4-C5 -178°; C2-N4-C5-Si6 58°; N4-C5-Si6-C7 138°; C5-Si6-C9-C10 177°; C12-C13-O14-H43 58°; C10 on C11 equatorial; O14 on C13 equatorial; C18 on C17 equatorial, 0.00
2: C1-C2-N4-C5 179°; C2-N4-C5-Si6 94°; N4-C5-Si6-C7 176°; C5-Si6-C9-C10 -64°; C12-C13-O14-H43 -179°; C10 on C11 equatorial; O14 on C13 equatorial; C18 on C17 equatorial, 0.73
3: C1-C2-N4-C5 -179°; C2-N4-C5-Si6 -163°; N4-C5-Si6-C7 52°; C5-Si6-C9-C10 -169°; C12-C13-O14-H43 -62°; C10 on C11 equatorial; O14 on C13 equatorial; C18 on C17 equatorial, 2.08
4: C1-C2-N4-C5 -172°; C2-N4-C5-Si6 86°; N4-C5-Si6-C7 -170°; C5-Si6-C9-C10 79°; C12-C13-O14-H43 59°; C10 on C11 equatorial; O14 on C13 equatorial; C18 on C17 equatorial, 2.44
5: C1-C2-N4-C5 -178°; C2-N4-C5-Si6 94°; N4-C5-Si6-C7 174°; C5-Si6-C9-C10 -62°; C12-C13-O14-H43 -59°; C10 on C11 equatorial; O14 on C13 equatorial; C18 on C17 equatorial, 2.81